**Computed conformers (isolated molecules, atoms numbered as in the SMILES, hydrogens last, ±0.004 eV)**

CP(C)[C@H]1N[C@H]1S(C)(=O)=O:

| conformer | shape | energy above the lowest (eV) |
| --- | --- | --- |
| 1 | C1-P2-C4-N5 95°; N5-C6-S7-C8 6° | 0.000 |
| 2 | C1-P2-C4-N5 -162°; N5-C6-S7-C8 -103° | 0.020 |
| 3 | C1-P2-C4-N5 77°; N5-C6-S7-C8 133°; hydrogen bond N5-H···O10 2.24 Å | 0.049 |

CP(C)[C@H]1N[C@@H]1c1ccco1:

| conformer | shape | energy above the lowest (eV) |
| --- | --- | --- |
| 1 | C1-P2-C4-N5 62°; N5-C6-C7-C8 143° | 0.000 |
| 2 | C1-P2-C4-N5 97°; N5-C6-C7-C8 5° | 0.003 |
| 3 | C1-P2-C4-N5 -173°; N5-C6-C7-C8 143° | 0.020 |
| 4 | C1-P2-C4-N5 -47°; N5-C6-C7-C8 144° | 0.045 |
| 5 | C1-P2-C4-N5 93°; N5-C6-C7-C8 -88° | 0.054 |

CS(=O)(=O)[C@H]1N[C@H]1Br:

| conformer | shape | energy above the lowest (eV) |
| --- | --- | --- |
| 1 | C1-S2-C5-N6 -138°; hydrogen bond N6-H···O4 2.29 Å | 0.000 |
| 2 | C1-S2-C5-N6 99° | 0.057 |
| 3 | C1-S2-C5-N6 -14° | 0.073 |
| 4 | C1-S2-C5-N6 -141° | 0.141 |
| 5 | C1-S2-C5-N6 -11° | 0.218 |

CS(=O)(=O)[C@H]1N[C@H]1[C@@H]1CO1:

| conformer | shape | energy above the lowest (eV) |
| --- | --- | --- |
| 1 | C1-S2-C5-N6 -138°; N6-C7-C8-C9 -127° | 0.000 |
| 2 | C1-S2-C5-N6 -143°; N6-C7-C8-C9 -132° | 0.091 |
| 3 | C1-S2-C5-N6 98°; N6-C7-C8-C9 -13° | 0.100 |

CS(=O)(=O)[C@H]1N[C@@H]1[C@H]1CO1:

| conformer | shape | energy above the lowest (eV) |
| --- | --- | --- |
| 1 | C1-S2-C5-N6 86°; N6-C7-C8-C9 -128° | 0.000 |
| 2 | C1-S2-C5-N6 -143°; N6-C7-C8-C9 127° | 0.021 |
| 3 | C1-S2-C5-N6 85°; N6-C7-C8-C9 -1° | 0.026 |
| 4 | C1-S2-C5-N6 83°; N6-C7-C8-C9 121° | 0.046 |

CS(=O)(=O)[C@H]1N[C@@H]1[C@@H]1CO1:

| conformer | shape | energy above the lowest (eV) |
| --- | --- | --- |
| 1 | C1-S2-C5-N6 86°; N6-C7-C8-C9 28° | 0.000 |
| 2 | C1-S2-C5-N6 85°; N6-C7-C8-C9 175° | 0.035 |
| 3 | C1-S2-C5-N6 -144°; N6-C7-C8-C9 -50° | 0.085 |